## Geometry (computed, gas phase, Å, at the energy minimum)

17
C6H8O3
C 0.8753 0.9291 2.7132
O -1.3097 1.5292 1.9330
C 0.1848 -0.8749 -2.4109
H 1.7824 1.2696 2.2163
C -0.2703 0.9383 1.7486
C -1.0354 -0.2324 -1.7992
H 0.6373 1.5651 3.5589
O 0.4556 -2.1559 -1.8811
H 0.0214 -1.0121 -3.4765
C -1.1557 0.1934 -0.5305
O 0.9480 -0.5330 0.3406
H -1.8946 -0.0995 -2.4458
C -0.0770 0.1201 0.4594
H 1.0449 -0.2103 -2.2830
H 0.7941 -1.9969 -0.9931
H -2.0690 0.6608 -0.1940
H 1.0679 -0.0906 3.0440

Structure: CC(=O)C(=O)/C=C\CO

22
C8H10O4
C 0.4073 1.0790 0.0642
H -2.8077 -2.2109 0.1900
H -0.8417 -0.8072 3.6765
O 2.1961 2.1117 -1.9210
H 0.6027 -1.2456 1.4990
C 1.1033 0.1392 -0.8331
C -1.5208 -1.3140 1.6168
O -2.2380 -1.5711 2.5597
H -1.0643 -2.2753 -0.2232
O -0.0386 -0.4338 3.2831
H -1.9366 -0.7706 -0.3973
H 0.2028 2.0228 -2.6397
C 1.8668 0.7258 -1.9795
H 1.5162 1.7454 -3.8994
H 0.4146 2.1196 -0.2284
C -0.1876 -0.6065 1.9002
C 1.2135 1.7020 -2.8621
C -0.1435 0.7413 1.2398
C -1.8642 -1.6751 0.2065
O 1.0785 -1.0736 -0.7104
H 2.6286 0.0743 -2.3878
H -0.5874 1.5226 1.8461

Structure: CC(=O)[C@H](O)/C=C\C(=O)[C@H]1CO1

22
C8H10O4
H 1.1386 1.1312 1.7006
H -4.0922 1.9844 -0.8906
O 2.6808 1.3897 -0.2733
C 2.4721 -0.9709 0.0978
H 1.2684 0.2037 -1.1985
H 1.0699 -2.3399 -0.7296
O -3.4692 0.6383 0.6281
H 3.5391 0.9764 -0.0947
H -2.4978 2.3932 -0.0613
C -1.3149 -0.0722 -0.4171
C -0.6083 0.4897 0.7505
O 3.6722 -0.9319 0.2661
H 2.3386 -3.0782 0.3029
H -1.2302 0.8241 1.5693
O -0.7833 -0.7557 -1.2750
C -2.7685 0.2584 -0.5559
H 0.9764 -2.1722 1.0081
C -3.2216 1.6406 -0.3490
C 1.7490 0.3431 -0.2269
C 0.7197 0.6623 0.8172
H -3.3111 -0.3817 -1.2394
C 1.6722 -2.2322 0.1708

Structure: CC(=O)[C@H](O)/C=C\C(=O)[C@@H]1CO1

25
C8H13O3P
H 0.1706 -4.4895 -0.7555
H 0.8042 -4.3406 -2.3992
O -0.4814 3.8172 0.4503
H 1.3364 3.1463 0.7991
P 1.4699 -2.4772 -1.0210
C -0.1028 0.5139 1.2908
O -0.6485 -2.1675 0.6228
H -2.4505 2.2309 2.4042
C 0.3256 -1.6098 0.1490
H 0.0879 1.9920 2.7896
H 1.8721 -1.7563 -3.2895
C 1.3718 -1.3009 -2.4358
H 1.8977 -0.3788 -2.1961
C 0.3375 -3.7981 -1.5783
C 0.1937 1.9265 1.6966
C -0.8566 2.8768 1.1149
H -1.0238 0.0688 1.6515
H -2.6454 1.8181 0.7061
H -2.8866 3.4964 1.2204
H 1.6385 0.1883 0.1639
H -0.6237 -3.3983 -1.8978
C -2.3037 2.5965 1.3893
C 0.7043 -0.2207 0.5238
O 1.4696 2.3352 1.3110
H 0.3432 -1.0691 -2.7103

Structure: CC(=O)[C@H](O)/C=C/C(=O)P(C)C

19
C6H7NO5
O -0.6597 1.6139 -1.4665
N -1.8533 0.2894 3.2978
C -1.0000 0.2509 0.9105
H -0.1957 -1.4202 -0.0614
H 1.5939 -1.7296 -2.0887
O -2.0167 -0.3045 4.3403
C -0.4401 -0.3664 -0.1345
C 2.1479 -0.9199 -1.6160
H 3.1120 -0.7892 -2.0964
H 2.3061 -1.1929 -0.5719
H -0.5527 -0.2864 -2.2381
C -1.2391 -0.5352 2.1215
O -2.1181 1.4613 3.0719
H 0.0840 2.1925 -1.6912
O -1.0308 -1.6843 2.3302
H -1.2764 1.2905 0.8836
C 1.3807 0.3661 -1.6695
O 1.8933 1.4374 -1.8963
C -0.1353 0.3268 -1.4255

Structure: CC(=O)[C@H](O)/C=C/C(=O)[N+](=O)[O-]

19
C6H7NO5
H -2.4126 0.5535 -2.1244
H 0.2523 0.1661 2.5637
H -0.7433 1.1088 -1.8017
O 2.4399 3.0617 1.4011
H -1.8277 0.7923 -0.4609
H -0.4519 -1.8020 1.3811
O -1.6596 -1.8546 -2.0115
C 0.0116 -0.9970 0.8229
N 1.6670 2.2520 1.8610
O 0.4429 -2.6762 -0.7659
O 1.2834 2.1792 3.0195
C -1.5554 0.4667 -1.4652
C 0.3988 0.0975 1.4991
O 1.2587 1.4412 -0.3000
C 1.0824 1.2102 0.8530
H 0.9859 -0.7122 -1.0617
C 0.1759 -1.3099 -0.6344
C -1.0966 -0.9563 -1.4275
H -0.2514 -3.0211 -1.3481

Structure: CC(=O)[C@H](O)/C=C\C(=O)[N+](=O)[O-]